## Calculated proton affinities (isolated molecules, 298.15 K, ±1.9 kJ/mol)

### Cc1cncnc1CN

ion formed: atom | proton affinity (kJ/mol)
Cc1cnc[nH+]c1CN: N | 954
Cc1cncnc1C[NH3+]: N | 934
Cc1c[nH+]cnc1CN: N | 923

### Cc1cncnn1

Cc1cnc[nH+]n1: N | 888
Cc1cncn[nH+]1: N | 882
Cc1c[nH+]cnn1: N | 843

### Cc1cnn(C)n1

Cc1cnn(C)[nH+]1: N | 876
Cc1c[nH+]n(C)n1: N | 872

### Cc1cnn(C=NO)n1

Cc1cnn(C=NO)[nH+]1: N | 875
Cc1c[nH+]n(C=NO)n1: N | 871

### Cc1cnnc(C#N)c1

Cc1c[nH+]nc(C#N)c1: N | 877
Cc1cn[nH+]c(C#N)c1: N | 876
Cc1cnnc(C#[NH+])c1: N | 783

### Cc1cnnc(C=O)c1

Cc1cn[nH+]c(C=O)c1: N | 907
Cc1c[nH+]nc(C=O)c1: N | 902
Cc1cnnc(C=[OH+])c1: O | 815

### Cc1cnncn1

Cc1cn[nH+]cn1: N | 892
Cc1c[nH+]ncn1: N | 876
Cc1cnnc[nH+]1: N | 849

### Cc1cnno1

Cc1c[nH+]no1: N | 822
Cc1cn[nH+]o1: N | 796